Bonds broken and formed, computed (isolated molecules, 298.15 K, bond dissociation enthalpies in kJ/mol, from a machine-learned potential, ±2 kJ/mol):

OOC1CCCC1C(F)(F)F + S -> FC(F)(F)C1CCCC1S + OO: ΔH 7.0 kJ/mol
  broken: C-O in OOC1CCCC1C(F)(F)F 291.6, S-H in S 380.5
  formed: C-S in FC(F)(F)C1CCCC1S 301.3, O-H in OO 363.8

OOC1CCCC1C1CC1 + O -> OO + OC1CCCC1C1CC1: ΔH 34.4 kJ/mol
  broken: O-O in OOC1CCCC1C1CC1 183.2, O-H in O 496.4
  formed: O-O in OO 209.5, O-H in OC1CCCC1C1CC1 435.7